**Enthalpies of homolysis, computed (gas phase, 298.15 K, ±0.03 eV)**

CC(=O)Oc1cc(-c2ccccc2)no1

bond  radicals formed                      enthalpy of homolysis (eV)
C-C   CC(=O)Oc1c[c]no1 + [c]1ccccc1        5.340
C-H   CC(=O)Oc1[c]c(-c2ccccc2)no1 + [H]    5.267
C-H   CC(=O)Oc1cc(-c2cc[c]cc2)no1 + [H]    4.899
C-H   CC(=O)Oc1cc(-c2c[c]ccc2)no1 + [H]    4.893
C-H   CC(=O)Oc1cc(-c2[c]cccc2)no1 + [H]    4.888
C-O   CC([O])=O + [c]1cc(-c2ccccc2)no1     4.581
C-H   [CH2]C(=O)Oc1cc(-c2ccccc2)no1 + [H]  4.257
C-C   [CH3] + O=[C]Oc1cc(-c2ccccc2)no1     4.187
C-O   C[C]=O + [O]c1cc(-c2ccccc2)no1       2.799

CC(C)c1cccc2ccc(N(C)C)cc12

bond  radicals formed                       enthalpy of homolysis (eV)
C-H   CC(C)c1cc[c]c2ccc(N(C)C)cc12 + [H]    4.902
C-H   CC(C)c1c[c]cc2ccc(N(C)C)cc12 + [H]    4.884
C-H   CC(C)c1cccc2[c]cc(N(C)C)cc12 + [H]    4.883
C-H   CC(C)c1[c]ccc2ccc(N(C)C)cc12 + [H]    4.823
C-H   CC(C)c1cccc2c[c]c(N(C)C)cc12 + [H]    4.819
C-H   CC(C)c1cccc2ccc(N(C)C)[c]c12 + [H]    4.793
C-H   [CH2]C(C)c1cccc2ccc(N(C)C)cc12 + [H]  4.397
C-C   C[CH]C + CN(C)c1ccc2ccc[c]c2c1        4.325
C-N   CC(C)c1cccc2cc[c]cc12 + C[N]C         4.117
C-H   [CH2]N(C)c1ccc2cccc(C(C)C)c2c1 + [H]  3.910
C-H   C[C](C)c1cccc2ccc(N(C)C)cc12 + [H]    3.873
C-C   [CH3] + C[CH]c1cccc2ccc(N(C)C)cc12    3.257
C-N   C[N]c1ccc2cccc(C(C)C)c2c1 + [CH3]     2.974